Relaxed molecules: computed positions (Å); atoms in the order of the SMILES, hydrogens last

{"atoms": ["C", "C", "C", "C", "C", "O", "C", "F", "S", "C", "O", "O", "H", "H", "H", "H", "H", "H", "H", "H", "H"],
 "positions": [[-3.282, -0.554, -1.501], [-1.982, -0.788, -1.276], [-1.163, 0.213, -0.624], [0.152, 0.13, -0.338], [1.017, -1.007, -0.778], [0.81, -1.576, -1.827], [2.18, -1.46, 0.081], [1.882, -1.307, 1.424], [0.89, 1.555, 0.423], [0.657, 1.376, 2.162], [2.293, 1.492, 0.136], [0.118, 2.696, 0.023], [-3.741, 0.381, -1.208], [-3.909, -1.287, -1.986], [-1.524, -1.713, -1.589], [-1.671, 1.126, -0.327], [3.059, -0.861, -0.15], [2.358, -2.513, -0.12], [1.086, 2.277, 2.597], [1.176, 0.491, 2.511], [-0.408, 1.329, 2.367]]}

Bonds of each atom but hydrogen, with their lengths:
C1: C2 1.340, H13 1.082, H14 1.080
C2: C1 1.340, C3 1.448, H15 1.079
C3: C2 1.448, C4 1.348, H16 1.086
C4: C3 1.348, C5 1.495, S9 1.776
C5: C4 1.495, O6 1.211, C7 1.515
O6: C5 1.211
C7: C5 1.515, F8 1.384, H17 1.088, H18 1.087
F8: C7 1.384
S9: C4 1.776, C10 1.764, O11 1.433, O12 1.435
C10: S9 1.764, H19 1.089, H20 1.084, H21 1.086
O11: S9 1.433
O12: S9 1.435

Double bonds: C1=C2, C3=C4, C5=O6, S9=O11, S9=O12

SMILES: C=C/C=C(\C(=O)CF)S(C)(=O)=O

---

{"atoms": ["C", "C", "C", "O", "C", "C", "O", "C", "C", "O", "C", "C", "C", "C", "O", "C", "C", "C", "H", "H", "H", "H", "H", "H", "H", "H", "H", "H", "H", "H", "H", "H", "H", "H"],
 "positions": [[1.357, -0.358, -3.233], [1.913, -0.471, -2.029], [1.418, 0.209, -0.789], [0.3, 1.016, -1.151], [-0.184, 1.79, -0.147], [-1.128, 2.704, -0.352], [-1.63, 2.893, -1.625], [-2.627, 3.805, -1.757], [-3.05, 3.902, -3.191], [-3.085, 4.431, -0.841], [1.058, -0.795, 0.282], [1.78, -0.879, 1.46], [1.452, -1.81, 2.45], [0.371, -2.659, 2.248], [-0.052, -3.592, 3.14], [0.663, -3.686, 4.357], [-0.368, -2.581, 1.061], [-0.022, -1.662, 0.091], [0.493, 0.27, -3.391], [1.765, -0.895, -4.077], [2.777, -1.106, -1.876], [2.212, 0.858, -0.399], [0.204, 1.632, 0.849], [-1.541, 3.314, 0.431], [-2.197, 4.188, -3.804], [-3.392, 2.929, -3.536], [-3.843, 4.634, -3.283], [2.615, -0.209, 1.626], [2.034, -1.848, 3.357], [0.175, -4.466, 4.931], [1.705, -3.959, 4.183], [0.623, -2.746, 4.911], [-1.203, -3.253, 0.931], [-0.594, -1.603, -0.826]]}

Bonds of each atom but hydrogen, with their lengths:
C1: C2 1.331, H19 1.080, H20 1.080
C2: C1 1.331, C3 1.498, H21 1.083
C3: C2 1.498, O4 1.426, C11 1.512, H22 1.097
O4: C3 1.426, C5 1.357
C5: O4 1.357, C6 1.330, H23 1.081
C6: C5 1.330, O7 1.381, H24 1.075
O7: C6 1.381, C8 1.358
C8: O7 1.358, C9 1.498, O10 1.200
C9: C8 1.498, H25 1.089, H26 1.088, H27 1.083
O10: C8 1.200
C11: C3 1.512, C12 1.384, C18 1.398
C12: C11 1.384, C13 1.398, H28 1.083
C13: C12 1.398, C14 1.389, H29 1.078
C14: C13 1.389, O15 1.358, C17 1.400
O15: C14 1.358, C16 1.415
C16: O15 1.415, H30 1.084, H31 1.091, H32 1.092
C17: C14 1.400, C18 1.380, H33 1.080
C18: C11 1.398, C17 1.380, H34 1.082

Double bonds: C1=C2, C5=C6, C8=O10
Aromatic bonds: C11:C12, C11:C18, C12:C13, C13:C14, C14:C17, C17:C18

SMILES: C=C[C@@H](O/C=C\OC(C)=O)c1ccc(OC)cc1